Calculated isomers (isolated molecules, 298.15 K)

C6H9F3N2O2 (±0.02 eV)

isomer: enthalpy above the lowest of these (eV)
- CC(=O)[C@@H](N)C(=O)NCC(F)(F)F: 0.000
- CC(=O)CNC(=O)[C@@H](N)C(F)(F)F: 0.142
- C=CCNC(=O)[C@@H](N)OC(F)(F)F: 0.823
- C=C[C@@H](N)C(=O)NCOC(F)(F)F: 0.828
- N[C@@H](C(=O)NC[C@@H]1CO1)C(F)(F)F: 1.424
- O=C(NOC(F)(F)F)NC1CCC1: 2.212

C10H12BrNO3 (±0.03 eV)

- O=[N+]([O-])c1ccc([C@@H](Br)CCCO)cc1: 0.000
- COCC[C@@H](Br)c1ccc([N+](=O)[O-])cc1: 0.377

C7H8N2O3S2 (±0.03 eV)

- CS(=O)(=O)c1cc(C(N)=O)cc(S)n1: 0.000
- NS(=O)(=O)c1cccc(S)c1/C=N/O: 1.922
- CCOC#Cc1csc(S(N)(=O)=O)n1: 2.987

C7H15O3PS (±0.02 eV)

- COP(=O)(OC)[C@@H]1CCC[C@H]1S: 0.000
- COP(=O)(C/C=C/CSC)OC: 0.638
- CP(C)[C@@H](CC=O)CS(C)(=O)=O: 2.884
- CP(C)CC(=O)C[C@@H](O)[S@@](C)=O: 3.013

C5H6O4 (±0.008 eV)

- O=C(O)CC(=O)/C=C\O: 0.000
- O=C(O)CC(=O)/C=C/O: 0.300

C8H13NO3 (±0.02 eV)

- NC(=O)[C@@H](O)C(=O)CC1CCC1: 0.000
- CO[C@@](O)(CN)Cc1ccco1: 0.672

C11H13NS (±0.01 eV)

- C=C(/C=C/SC)c1ccc(N)cc1: 0.000
- C=C(/C=C\SC)c1ccc(N)cc1: 0.050

C14H16F3N3O3 (±0.014 eV)

- Cc1ccc2noc([C@@H](C)[C@@H]3CC[C@@](O)(OC(F)(F)F)N3)c2n1: 0.000
- Cc1ccc2noc([C@@H](C)[C@@H]3CC[C@](O)(OC(F)(F)F)N3)c2n1: 0.019
- Cc1ccc2noc([C@@H](C)[C@H]3CC[C@](O)(OC(F)(F)F)N3)c2n1: 0.038
- Cc1ccc2noc([C@@H](C)[C@H]3CC[C@@](O)(OC(F)(F)F)N3)c2n1: 0.041